## Proton affinities (calculated, isolated molecules, 298.15 K, machine-learned potential, ±0.5 kcal/mol)

### CC(O)C(O)CC(=O)O

ion formed: atom; proton affinity (kcal/mol)
CC([OH2+])C(O)CC(=O)O: O; 208.9
CC(O)C(O)CC(O)=[OH+]: O; 207.7
CC(O)C([OH2+])CC(=O)O: O; 206.4

### C=CCC(O)(Cl)C#N

C=CCC(O)(Cl)C#[NH+]: N; 183.8
C=CCC([OH2+])(Cl)C#N: O; 169.9

### NCNCCl

[NH3+]CNCCl: N; 218.0
NC[NH2+]CCl: N; 212.8

### NC(CS)CC(=O)O

[NH3+]C(CS)CC(=O)O: N; 223.7

### FC(F)c1ncon1

FC(F)c1noc[nH+]1: N; 190.0
FC(F)c1nco[nH+]1: N; 183.0

### NC(=O)c1nocc1F

NC(=[OH+])c1nocc1F: O; 202.9
NC(=O)c1[nH+]occ1F: N; 196.8

### CC(=O)NCC(N)CN

CC(=O)NCC(N)C[NH3+]: N; 239.9
CC(=O)NCC([NH3+])CN: N; 238.4

### CN(C)C(C)(C)CS

C[NH+](C)C(C)(C)CS: N; 234.9

### O=CCNCS

O=CC[NH2+]CS: N; 215.5